Tautomeric equilibria (calculated, gas phase, 298.15 K, ±0.4 kcal/mol):

tautomer A: tautomer B, ΔH (A to B) (kcal/mol), ΔG (A to B) (kcal/mol), B at equilibrium (%)
- CC(C)(C)CC=CN: CC(C)(C)CCC=N, -0.5, -0.7, 76
- CC(C)(C)CC=CO: CC(C)(C)CCC=O, -7.4, -7.8, >99